Exchange of chlorine for hydroxyl with O by substituent (computed, gas phase, 298.15 K, from a machine-learned potential, ±3 kJ/mol):

| substituent | molecule | product | reaction enthalpy (kJ/mol) |
| --- | --- | --- | --- |
| 4-pyridyl | O=C(O)CC(Cl)Cc1ccncc1 | O=C(O)CC(O)Cc1ccncc1 + Cl | 8.1 |
| dimethylphosphino | CP(C)CC(Cl)CC(=O)O | CP(C)CC(O)CC(=O)O + Cl | 14.2 |
| methyl | CCC(Cl)CC(=O)O | CCC(O)CC(=O)O + Cl | 10.7 |
| carboxy | O=C(O)CC(Cl)CC(=O)O | O=C(O)CC(O)CC(=O)O + Cl | 4.1 |
| trifluoromethyl | O=C(O)CC(Cl)CC(F)(F)F | O=C(O)CC(O)CC(F)(F)F + Cl | 2.3 |
| H | CC(Cl)CC(=O)O | CC(O)CC(=O)O + Cl | 9.9 |
| vinyl | C=CCC(Cl)CC(=O)O | C=CCC(O)CC(=O)O + Cl | 10.9 |
| 2-hydroxyethyl | O=C(O)CC(Cl)CCCO | O=C(O)CC(O)CCCO + Cl | 17.8 |
| 2-oxopropyl | CC(=O)CCC(Cl)CC(=O)O | CC(=O)CCC(O)CC(=O)O + Cl | 13.1 |